**Computed geometry (gas phase, Å, at the energy minimum)**

30
C10H19F
H -0.36 -1.22 0.64
H -1.44 0.98 -2.25
H -1.03 0.21 1.42
C -0.23 0.57 -0.56
H -0.04 1.64 -0.37
C -2.68 1.21 -0.54
H 0.79 -0.99 -1.64
C -2.01 -0.96 -1.59
H 2.05 -0.54 3.40
H -3.59 1.26 -1.14
H 1.25 1.11 1.71
C 2.26 0.27 -0.70
H 3.06 -0.10 -1.35
C 1.11 -0.68 2.87
H 2.42 1.35 -0.57
H -1.27 -1.51 -2.16
C 2.27 -0.43 0.65
H 2.17 -1.51 0.50
F 0.95 0.75 -2.61
H -2.93 0.71 0.39
C 1.12 0.04 1.53
H 0.97 -1.76 2.72
H 0.30 -0.33 3.51
C -0.21 -0.15 0.79
H -2.38 2.23 -0.30
C -1.58 0.48 -1.30
C 0.93 0.07 -1.39
H 3.22 -0.27 1.15
H -2.21 -1.51 -0.67
H -2.94 -0.95 -2.17
SMILES: CC(C)[C@H]1C[C@@H](C)CC[C@@H]1F